Reaction enthalpies from bond strengths, calculated (gas phase, 298.15 K, bond dissociation enthalpies in kcal/mol, machine-learned potential, ±0.5 kcal/mol)

Cc1nc(Cl)c[nH]1 + OO → Oc1nc(Cl)c[nH]1 + CO: ΔH -50.7 kcal/mol
  broken: C-C in Cc1nc(Cl)c[nH]1 110.9, O-O in OO 50.1
  formed: C-O in Oc1nc(Cl)c[nH]1 119.9, C-O in CO 91.8

Cc1nc(F)c[nH]1 + C → CCc1nc(F)c[nH]1 + [H][H]: ΔH 12.8 kcal/mol
  broken: C-H in Cc1nc(F)c[nH]1 88.9, C-H in C 104.7
  formed: C-C in CCc1nc(F)c[nH]1 76.7, H-H in [H][H] 104.1

Cc1nc(N(C)C)c[nH]1 + ClCl → Cl + Cc1nc(N(C)CCl)c[nH]1: ΔH -34.4 kcal/mol
  broken: H-C in Cc1nc(N(C)C)c[nH]1 91.4, Cl-Cl in ClCl 57.8
  formed: H-Cl in Cl 103.0, C-Cl in Cc1nc(N(C)CCl)c[nH]1 80.6